Calculated positions (Å), molecules relaxed and distorted. Atoms in the order of the SMILES, hydrogens last

## O=C(O)CCSCBr

Relaxed:
atom	x (Å)	y (Å)	z (Å)
O1	1.26	-0.24	-1.88
C2	1.47	-0.03	-0.71
O3	2.46	-0.64	-0.03
C4	0.68	0.90	0.16
C5	-0.04	0.16	1.29
S6	-0.99	-1.28	0.75
C7	-1.96	-0.58	-0.57
Br8	-3.15	0.86	-0.01
H9	2.89	-1.24	-0.65
H10	1.36	1.63	0.61
H11	-0.03	1.43	-0.47
H12	0.68	-0.25	2.00
H13	-0.70	0.84	1.81
H14	-1.34	-0.17	-1.36
H15	-2.59	-1.37	-0.95

0.86 eV higher:
atom	x (Å)	y (Å)	z (Å)
O1	1.25	-0.24	-1.89
C2	1.50	-0.06	-0.70
O3	2.42	-0.61	-0.03
C4	0.71	0.91	0.19
C5	-0.04	0.15	1.29
S6	-1.02	-1.30	0.75
C7	-1.91	-0.55	-0.56
Br8	-3.14	0.87	0.01
H9	2.89	-1.27	-0.59
H10	1.33	1.57	0.63
H11	-0.11	1.47	-0.46
H12	0.65	-0.24	2.03
H13	-0.67	0.81	1.77
H14	-1.32	-0.24	-1.35
H15	-2.53	-1.47	-0.99

## CC[C@@H]1COC(=O)[C@H]1c1ccc(F)cc1

1.82 eV higher:
atom	x (Å)	y (Å)	z (Å)
C1	2.76	0.25	-1.59
C2	1.92	-0.49	-0.69
C3	1.17	0.65	-0.02
C4	2.04	1.60	0.79
O5	1.16	2.20	1.75
C6	0.05	1.44	1.93
O7	-0.82	1.75	2.68
C8	0.16	0.20	1.04
C9	-1.15	-0.30	0.52
C10	-2.10	0.57	-0.02
C11	-3.29	0.10	-0.55
C12	-3.53	-1.26	-0.53
F13	-4.68	-1.73	-1.04
C14	-2.62	-2.16	0.00
C15	-1.43	-1.67	0.53
H16	3.68	0.63	-1.28
H17	3.42	-0.83	-2.22
H18	2.41	0.59	-2.50
H19	2.44	-1.06	0.08
H20	1.20	-1.16	-1.15
H21	0.63	1.22	-0.78
H22	2.48	2.40	0.21
H23	2.83	1.06	1.32
H24	0.62	-0.57	1.67
H25	-1.91	1.64	-0.01
H26	-4.03	0.77	-0.96
H27	-2.85	-3.22	0.00
H28	-0.71	-2.36	0.95

Relaxed:
atom	x (Å)	y (Å)	z (Å)
C1	2.91	0.00	-1.73
C2	1.92	-0.49	-0.69
C3	1.17	0.65	-0.02
C4	2.04	1.60	0.79
O5	1.16	2.20	1.75
C6	0.05	1.44	1.93
O7	-0.82	1.75	2.68
C8	0.16	0.20	1.04
C9	-1.15	-0.30	0.52
C10	-2.10	0.57	-0.02
C11	-3.29	0.10	-0.55
C12	-3.53	-1.26	-0.53
F13	-4.68	-1.73	-1.04
C14	-2.62	-2.16	0.00
C15	-1.43	-1.67	0.53
H16	3.68	0.63	-1.28
H17	3.42	-0.83	-2.22
H18	2.41	0.59	-2.50
H19	2.44	-1.06	0.08
H20	1.20	-1.16	-1.15
H21	0.63	1.22	-0.78
H22	2.48	2.40	0.21
H23	2.83	1.06	1.32
H24	0.62	-0.57	1.67
H25	-1.91	1.64	-0.01
H26	-4.03	0.77	-0.96
H27	-2.85	-3.22	0.00
H28	-0.71	-2.36	0.95

## O=CC/C=C\F

Relaxed:
atom	x (Å)	y (Å)	z (Å)
O1	-0.32	-0.30	2.34
C2	-0.43	-1.06	1.40
C3	-0.37	-0.64	-0.04
C4	-0.04	0.80	-0.23
C5	0.79	1.26	-1.15
F6	1.42	0.43	-2.01
H7	-0.61	-2.13	1.57
H8	-1.35	-0.89	-0.48
H9	0.35	-1.28	-0.55
H10	-0.49	1.52	0.44
H11	1.06	2.29	-1.30

0.12 eV higher:
atom	x (Å)	y (Å)	z (Å)
O1	-0.32	-0.32	2.35
C2	-0.40	-1.05	1.40
C3	-0.34	-0.63	-0.05
C4	-0.05	0.80	-0.22
C5	0.77	1.24	-1.12
F6	1.40	0.45	-2.00
H7	-0.60	-2.13	1.60
H8	-1.34	-0.91	-0.52
H9	0.36	-1.31	-0.53
H10	-0.53	1.53	0.42
H11	1.04	2.31	-1.30

## C[S@@](=O)/C=C\[C@@H](C=O)C(F)F

0.32 eV higher:
atom	x (Å)	y (Å)	z (Å)
C1	-0.72	-2.22	-2.11
S2	-1.40	-0.70	-1.57
O3	-1.93	-0.91	-0.21
C4	0.10	0.17	-1.47
C5	0.63	0.82	-0.38
C6	0.06	0.85	1.00
C7	0.36	-0.38	1.82
O8	0.82	-0.36	2.90
C9	0.49	2.04	1.76
F10	1.89	2.14	1.71
F11	0.01	3.16	1.14
H12	-0.28	-2.09	-3.08
H13	-1.62	-2.87	-2.29
H14	-0.08	-2.63	-1.37
H15	0.62	0.21	-2.37
H16	1.60	1.31	-0.48
H17	-1.03	0.84	0.94
H18	0.16	-1.37	1.31
H19	0.20	2.06	2.79

Relaxed:
atom	x (Å)	y (Å)	z (Å)
C1	-0.76	-2.24	-2.15
S2	-1.42	-0.67	-1.55
O3	-1.93	-0.92	-0.17
C4	0.14	0.15	-1.45
C5	0.64	0.78	-0.38
C6	0.06	0.84	1.01
C7	0.39	-0.42	1.81
O8	0.84	-0.39	2.93
C9	0.52	2.07	1.75
F10	1.87	2.17	1.70
F11	0.02	3.18	1.13
H12	-0.26	-2.08	-3.10
H13	-1.62	-2.90	-2.28
H14	-0.08	-2.64	-1.40
H15	0.66	0.20	-2.40
H16	1.59	1.28	-0.50
H17	-1.03	0.85	0.96
H18	0.17	-1.36	1.29
H19	0.21	2.09	2.79

## N#CC[C@@H]1CCC=C[C@H]1c1ccc(C#N)cc1

8.07 eV higher:
atom	x (Å)	y (Å)	z (Å)
N1	0.76	-0.52	3.78
C2	-0.12	-0.09	3.05
C3	-1.07	0.44	1.96
C4	-1.14	-0.64	0.76
C5	-1.69	-1.99	1.38
C6	-1.94	-2.80	-0.03
C7	-0.79	-2.78	-0.98
C8	0.17	-1.87	-0.85
C9	0.34	-0.76	0.12
C10	0.73	0.50	-0.55
C11	1.78	1.22	0.23
C12	2.22	2.47	-0.30
C13	1.70	2.94	-1.52
C14	2.10	4.05	-1.90
N15	2.68	5.25	-2.47
C16	0.66	2.11	-2.10
C17	0.23	1.13	-1.59
H18	-0.62	1.27	1.55
H19	-1.95	0.46	2.37
H20	-1.71	-0.10	0.00
H21	-0.91	-2.36	1.86
H22	-2.61	-1.75	1.79
H23	-2.83	-2.40	-0.53
H24	-2.18	-3.92	0.28
H25	-0.71	-3.52	-1.68
H26	0.88	-1.88	-1.63
H27	0.89	-1.07	0.98
H28	2.22	0.83	1.03
H29	2.92	3.03	0.18
H30	0.22	2.60	-2.99
H31	-0.50	0.37	-2.03

Relaxed:
atom	x (Å)	y (Å)	z (Å)
N1	0.68	-0.45	3.80
C2	-0.08	-0.06	3.02
C3	-1.01	0.39	1.98
C4	-1.09	-0.59	0.81
C5	-1.68	-1.93	1.23
C6	-1.95	-2.81	0.01
C7	-0.81	-2.78	-0.96
C8	0.19	-1.90	-0.89
C9	0.28	-0.80	0.14
C10	0.80	0.48	-0.45
C11	1.81	1.20	0.19
C12	2.26	2.41	-0.32
C13	1.71	2.91	-1.50
C14	2.17	4.15	-2.05
N15	2.54	5.16	-2.49
C16	0.70	2.19	-2.16
C17	0.26	0.99	-1.63
H18	-0.68	1.37	1.64
H19	-2.00	0.52	2.43
H20	-1.76	-0.14	0.07
H21	-0.97	-2.43	1.89
H22	-2.60	-1.78	1.80
H23	-2.86	-2.47	-0.50
H24	-2.14	-3.84	0.32
H25	-0.79	-3.53	-1.74
H26	1.00	-1.95	-1.61
H27	0.98	-1.12	0.92
H28	2.23	0.82	1.11
H29	3.04	2.96	0.18
H30	0.28	2.58	-3.08
H31	-0.52	0.43	-2.15

## O=C(/C=C/[C@@H](O)c1ccc(Cl)cc1)CCO

Relaxed:
atom	x (Å)	y (Å)	z (Å)
O1	0.15	-1.17	2.65
C2	0.11	-1.88	1.66
C3	0.52	-1.38	0.32
C4	0.97	-0.13	0.17
C5	1.40	0.46	-1.13
O6	1.28	-0.52	-2.14
C7	0.57	1.69	-1.45
C8	1.14	2.96	-1.44
C9	0.38	4.09	-1.73
C10	-0.97	3.93	-2.01
Cl11	-1.93	5.33	-2.37
C12	-1.56	2.68	-2.02
C13	-0.79	1.56	-1.73
C14	-0.37	-3.31	1.73
C15	-0.67	-3.76	3.14
O16	-1.73	-3.03	3.72
H17	0.45	-2.05	-0.52
H18	1.02	0.51	1.04
H19	2.44	0.78	-1.03
H20	1.45	-0.10	-2.98
H21	2.20	3.07	-1.22
H22	0.82	5.07	-1.73
H23	-2.61	2.58	-2.24
H24	-1.24	0.58	-1.73
H25	0.39	-3.95	1.26
H26	-1.26	-3.39	1.10
H27	0.23	-3.68	3.75
H28	-0.98	-4.80	3.14
H29	-1.41	-2.12	3.79

5.66 eV higher:
atom	x (Å)	y (Å)	z (Å)
O1	0.14	-1.06	2.86
C2	0.00	-1.78	1.55
C3	0.56	-1.49	0.36
C4	0.93	-0.21	0.16
C5	1.39	0.44	-1.15
O6	1.23	-0.51	-2.19
C7	0.54	1.64	-1.55
C8	1.22	2.87	-1.65
C9	0.34	4.17	-1.80
C10	-0.94	3.94	-1.88
Cl11	-1.89	5.29	-2.42
C12	-1.55	2.64	-2.11
C13	-0.71	1.63	-1.78
C14	-0.35	-3.23	1.80
C15	-0.68	-3.79	3.14
O16	-1.69	-2.94	3.63
H17	0.46	-2.06	-0.48
H18	1.08	0.49	0.98
H19	2.47	0.84	-1.00
H20	1.47	-0.14	-3.03
H21	2.12	2.98	-1.35
H22	0.81	5.20	-1.68
H23	-2.63	2.54	-2.23
H24	-1.30	0.66	-1.67
H25	0.32	-4.04	1.34
H26	-1.15	-3.46	1.16
H27	0.30	-3.62	3.76
H28	-0.96	-4.89	3.07
H29	-1.32	-2.11	3.70